Conformers, calculated (isolated molecules, atoms numbered as in the SMILES, hydrogens last, from a machine-learned potential, ±0.1 kcal/mol)

CC(=O)Oc1ccc2c(F)c[nH]c2c1:

{"conformer": "1", "shape": "C1-C2-O4-C5 -179°; C2-O4-C5-C6 129°", "relative_energy_kcal_per_mol": 0.00}
{"conformer": "2", "shape": "C1-C2-O4-C5 0°; C2-O4-C5-C6 -90°", "relative_energy_kcal_per_mol": 3.60}

CC(=O)Oc1ccc2c(O)c[nH]c2c1:

{"conformer": "1", "shape": "C1-C2-O4-C5 -179°; C2-O4-C5-C6 127°; C8-C9-O10-H20 -2°", "relative_energy_kcal_per_mol": 0.00}
{"conformer": "2", "shape": "C1-C2-O4-C5 -180°; C2-O4-C5-C6 66°; C8-C9-O10-H20 -20°", "relative_energy_kcal_per_mol": 0.06}
{"conformer": "3", "shape": "C1-C2-O4-C5 179°; C2-O4-C5-C6 -114°; C8-C9-O10-H20 179°", "relative_energy_kcal_per_mol": 0.07}
{"conformer": "4", "shape": "C1-C2-O4-C5 -179°; C2-O4-C5-C6 71°; C8-C9-O10-H20 -179°", "relative_energy_kcal_per_mol": 0.15}
{"conformer": "5", "shape": "C1-C2-O4-C5 1°; C2-O4-C5-C6 88°; C8-C9-O10-H20 179°", "relative_energy_kcal_per_mol": 3.25}

CC(=O)c1c[nH]c2cc(C#N)ccc12:

{"conformer": "1", "shape": "C1-C2-C4-C5 -1°", "relative_energy_kcal_per_mol": 0.00}
{"conformer": "2", "shape": "C1-C2-C4-C5 180°", "relative_energy_kcal_per_mol": 1.11}

CC(=O)c1c[nH]c2cc(C(N)=O)ccc12:

{"conformer": "1", "shape": "C1-C2-C4-C5 0°; C8-C9-C10-N11 -164°; C9-C10-N11-H22 20°", "relative_energy_kcal_per_mol": 0.00}
{"conformer": "2", "shape": "C1-C2-C4-C5 179°; C8-C9-C10-N11 164°; C9-C10-N11-H22 -171°", "relative_energy_kcal_per_mol": 1.10}
{"conformer": "3", "shape": "C1-C2-C4-C5 -1°; C8-C9-C10-N11 -23°; C9-C10-N11-H22 -26°", "relative_energy_kcal_per_mol": 1.38}
{"conformer": "4", "shape": "C1-C2-C4-C5 179°; C8-C9-C10-N11 21°; C9-C10-N11-H22 26°", "relative_energy_kcal_per_mol": 2.01}